**Isomers (calculated, isolated molecules, 298.15 K)**

C10H18OS (±0.9 kJ/mol)

isomer,ΔH relative to the lowest isomer listed (kJ/mol)
C[S@](=O)/C(=C/C(C)(C)C)C1CC1,0.0
C[S@](=O)/C(=C\C(C)(C)C)C1CC1,8.0

C6H8O (±0.7 kJ/mol)

isomer,ΔH relative to the lowest isomer listed (kJ/mol)
C#CC/C=C/OC,0.0
C#CC/C=C\OC,5.3

C6H8F2S (±1.7 kJ/mol)

isomer,ΔH relative to the lowest isomer listed (kJ/mol)
C=C(/C=C/C(F)F)SC,0.0
FC(F)[C@]12CC[C@H]1SC2,13.4
FC(F)/C=C/[C@H]1C[C@H]1S,29.7
C=C[C@H](F)S/C=C/CF,53.6
C=C[C@H](CF)S/C=C\F,58.1